Computed reaction thermochemistry (gas phase, 298.15 K, ±3 kJ/mol)

reaction: ΔH (kJ/mol)
CC=C=C[Si](C)(C)C + 1,3-butadiene (C=CC=C) -> CC1CC=CCC1=C[Si](C)(C)C: -196.2
CC=C=Cc1ccc(C)cc1 + 1,3-butadiene (C=CC=C) -> Cc1ccc(C=C2CC=CCC2C)cc1: -206.1
CC=C=Cc1ccc(N)cc1 + methane (C) -> C=C=CC + Cc1ccc(N)cc1: 31.3
CC=C=Cc1ccc(OC)cc1 + chlorine (ClCl) -> COc1ccc(C=C=CCCl)cc1 + hydrogen chloride (Cl): -115.1
CC=C=Cc1ccccc1 + chlorine (ClCl) -> CC=C=Cc1ccc(Cl)cc1 + hydrogen chloride (Cl): -123.6
CCC=C=CCCC#N + chlorine (ClCl) -> N#CCCC=C=CCCCl + hydrogen chloride (Cl): -123.6